Bond lengths and angles of CS(=O)(=O)[C@H](O)/C=C\C(=O)C#N (computed, gas phase, atoms numbered as in the SMILES, hydrogens last):

bond: length (Å)
- C1-S2: 1.760
- S2=O3: 1.439
- S2=O4: 1.433
- S2-C5: 1.830
- C5-O6: 1.397
- C5-C7: 1.499
- C7=C8: 1.340
- C8-C9: 1.472
- C9=O10: 1.209
- C9-C11: 1.480
- C11#N12: 1.157

angle: value (degrees)
- C1-S2-O3: 109.3
- C1-S2-O4: 109.0
- C1-S2-C5: 102.8
- O3-S2-O4: 120.3
- O3-S2-C5: 104.7
- O4-S2-C5: 109.3
- S2-C5-O6: 107.9
- S2-C5-C7: 108.4
- O6-C5-C7: 113.1
- C5-C7-C8: 128.8
- C7-C8-C9: 128.7
- C8-C9-O10: 122.4
- C8-C9-C11: 119.1
- O10-C9-C11: 118.4